**Electron affinities of radicals, calculated (gas phase, 298.15 K, from a machine-learned potential, ±0.5 kcal/mol)**

radical: anion | electron affinity (kcal/mol)
C[N]C1CNCSC1: C[N-]C1CNCSC1 | 26.4